Computed bond dissociation enthalpy by substituent (isolated molecules, 298.15 K, from a machine-learned potential, ±0.03 eV)

{"substituent": "trifluoromethyl", "molecule": "CC(=O)NCOC(=O)NCC(F)(F)F", "product": "[CH2]NC(C)=O + [O]C(=O)NCC(F)(F)F", "bond_dissociation_enthalpy_ev": 3.852}
{"substituent": "methyl", "molecule": "CCNC(=O)OCNC(C)=O", "product": "CCNC([O])=O + [CH2]NC(C)=O", "bond_dissociation_enthalpy_ev": 3.787}
{"substituent": "benzyl", "molecule": "CC(=O)NCOC(=O)NCCc1ccccc1", "product": "[CH2]NC(C)=O + [O]C(=O)NCCc1ccccc1", "bond_dissociation_enthalpy_ev": 3.784}
{"substituent": "hydroxy", "molecule": "CC(=O)NCOC(=O)NCO", "product": "[CH2]NC(C)=O + [O]C(=O)NCO", "bond_dissociation_enthalpy_ev": 3.836}
{"substituent": "dimethylamino", "molecule": "CC(=O)NCOC(=O)NCN(C)C", "product": "[CH2]NC(C)=O + CN(C)CNC([O])=O", "bond_dissociation_enthalpy_ev": 3.784}
{"substituent": "formyl", "molecule": "CC(=O)NCOC(=O)NCC=O", "product": "[CH2]NC(C)=O + [O]C(=O)NCC=O", "bond_dissociation_enthalpy_ev": 3.765}
{"substituent": "acetamido", "molecule": "CC(=O)NCNC(=O)OCNC(C)=O", "product": "CC(=O)NCNC([O])=O + [CH2]NC(C)=O", "bond_dissociation_enthalpy_ev": 3.798}
{"substituent": "methoxycarbonyl", "molecule": "COC(=O)CNC(=O)OCNC(C)=O", "product": "COC(=O)CNC([O])=O + [CH2]NC(C)=O", "bond_dissociation_enthalpy_ev": 3.738}
{"substituent": "amino", "molecule": "CC(=O)NCOC(=O)NCN", "product": "[CH2]NC(C)=O + NCNC([O])=O", "bond_dissociation_enthalpy_ev": 3.809}
{"substituent": "methylthio", "molecule": "CSCNC(=O)OCNC(C)=O", "product": "CSCNC([O])=O + [CH2]NC(C)=O", "bond_dissociation_enthalpy_ev": 3.806}
{"substituent": "isopropyl", "molecule": "CC(=O)NCOC(=O)NCC(C)C", "product": "[CH2]NC(C)=O + CC(C)CNC([O])=O", "bond_dissociation_enthalpy_ev": 3.782}
{"substituent": "acetoxy", "molecule": "CC(=O)NCOC(=O)NCOC(C)=O", "product": "[CH2]NC(C)=O + CC(=O)OCNC([O])=O", "bond_dissociation_enthalpy_ev": 3.808}
{"substituent": "fluoro", "molecule": "CC(=O)NCOC(=O)NCF", "product": "[CH2]NC(C)=O + [O]C(=O)NCF", "bond_dissociation_enthalpy_ev": 3.839}
{"substituent": "aminomethyl", "molecule": "CC(=O)NCOC(=O)NCCN", "product": "[CH2]NC(C)=O + NCCNC([O])=O", "bond_dissociation_enthalpy_ev": 3.764}
{"substituent": "nitro", "molecule": "CC(=O)NCOC(=O)NC[N+](=O)[O-]", "product": "[CH2]NC(C)=O + [O]C(=O)NC[N+](=O)[O-]", "bond_dissociation_enthalpy_ev": 3.908}
{"substituent": "mercapto", "molecule": "CC(=O)NCOC(=O)NCS", "product": "[CH2]NC(C)=O + [O]C(=O)NCS", "bond_dissociation_enthalpy_ev": 3.835}
{"substituent": "methylsulfonyl", "molecule": "CC(=O)NCOC(=O)NCS(C)(=O)=O", "product": "[CH2]NC(C)=O + CS(=O)(=O)CNC([O])=O", "bond_dissociation_enthalpy_ev": 3.865}
{"substituent": "bromo", "molecule": "CC(=O)NCOC(=O)NCBr", "product": "[CH2]NC(C)=O + [O]C(=O)NCBr", "bond_dissociation_enthalpy_ev": 3.866}
{"substituent": "methoxy", "molecule": "COCNC(=O)OCNC(C)=O", "product": "COCNC([O])=O + [CH2]NC(C)=O", "bond_dissociation_enthalpy_ev": 3.798}
{"substituent": "cyclopropyl", "molecule": "CC(=O)NCOC(=O)NCC1CC1", "product": "[CH2]NC(C)=O + [O]C(=O)NCC1CC1", "bond_dissociation_enthalpy_ev": 3.782}